**Calculated reaction thermochemistry (gas phase, 298.15 K, from a machine-learned potential, ±0.6 kcal/mol)**

reaction: heat of reaction (kcal/mol); Gibbs energy of reaction (kcal/mol)
N#CCCCCCl + C (methane) -> CCC#N + CCCCl: 3.0; 0.6
N#CCCCCCl -> C=CCCC#N + Cl (hydrogen chloride): 15.5; 4.4
C=CC(N)OC(C)=O + O (water) -> CC(=O)OC(N)C(C)O: -13.2; -2.1
C=CC(N)OC(C)=O + Br (hydrogen bromide) -> CC(=O)OC(N)CCBr: -18.7; -7.7
C[Si](C)(C)C(F)Cl + ClCl (chlorine) -> C[Si](C)(C)C(F)(Cl)Cl + Cl (hydrogen chloride): -30.0; -29.1
C[Si](C)(C)C(F)Cl + ClCl (chlorine) -> C[Si](C)(CCl)C(F)Cl + Cl (hydrogen chloride): -24.9; -24.4